**Conformers (computed, gas phase, atoms numbered as in the SMILES, hydrogens last, from a machine-learned potential, ±0.4 kJ/mol)**

CS[C@@]12CCCC[C@@H]1OC[C@@H](C)[C@H](NO)C2:

conformer	shape	relative energy (kJ/mol)
1	C1-S2-C3-C4 61°; C11-C13-N14-O15 167°; C13-N14-O15-H37 131°	0.0
2	C1-S2-C3-C4 62°; C11-C13-N14-O15 -52°; C13-N14-O15-H37 -125°	0.3
3	C1-S2-C3-C4 66°; C11-C13-N14-O15 174°; C13-N14-O15-H37 -124°	2.4
4	C1-S2-C3-C4 169°; C11-C13-N14-O15 175°; C13-N14-O15-H37 -126°; S2 on C3 axial; C16 on C3 equatorial; O9 on C8 axial	7.8
5	C1-S2-C3-C4 167°; C11-C13-N14-O15 -54°; C13-N14-O15-H37 -124°	8.0

CS[C@@]12CCCC[C@@H]1OC[C@H](C)[C@@H](NO)C2:

conformer	shape	relative energy (kJ/mol)
1	C1-S2-C3-C4 55°; C11-C13-N14-O15 -180°; C13-N14-O15-H37 123°	0.0
2	C1-S2-C3-C4 56°; C11-C13-N14-O15 -75°; C13-N14-O15-H37 -123°	10.2
3	C1-S2-C3-C4 55°; C11-C13-N14-O15 -177°; C13-N14-O15-H37 123°	13.0
4	C1-S2-C3-C4 58°; C11-C13-N14-O15 26°; C13-N14-O15-H37 75°	16.2
5	C1-S2-C3-C4 55°; C11-C13-N14-O15 56°; C13-N14-O15-H37 125°	16.7

CS[C@@]12CCCCN[C@@]1(Oc1cn[nH]c1)CCCNC2:

conformer	shape	relative energy (kJ/mol)
1	C1-S2-C3-C4 66°; N8-C9-O10-C11 56°; C9-O10-C11-C12 114°	0.0
2	C1-S2-C3-C4 67°; N8-C9-O10-C11 61°; C9-O10-C11-C12 110°	18.8
3	C1-S2-C3-C4 74°; N8-C9-O10-C11 56°; C9-O10-C11-C12 168°	19.5
4	C1-S2-C3-C4 73°; N8-C9-O10-C11 56°; C9-O10-C11-C12 -10°	23.5
5	C1-S2-C3-C4 175°; N8-C9-O10-C11 58°; C9-O10-C11-C12 164°	25.6

CS[C@@]12CCCCN[C@]1(Oc1cn[nH]c1)CCCNC2:

conformer	shape	relative energy (kJ/mol)
1	C1-S2-C3-C4 52°; N8-C9-O10-C11 -38°; C9-O10-C11-C12 -66°	0.0
2	C1-S2-C3-C4 -42°; N8-C9-O10-C11 -82°; C9-O10-C11-C12 -113°	14.0
3	C1-S2-C3-C4 76°; N8-C9-O10-C11 -84°; C9-O10-C11-C12 67°	15.8
4	C1-S2-C3-C4 52°; N8-C9-O10-C11 -65°; C9-O10-C11-C12 -142°	22.3

CS[C@@]12CCN(C(F)(F)F)[C@@H]1NCO2:

conformer	shape	relative energy (kJ/mol)
1	C1-S2-C3-C4 62°; C5-N6-C7-F8 -180°	0.0
2	C1-S2-C3-C4 72°; C5-N6-C7-F8 -178°	1.0
3	C1-S2-C3-C4 -179°; C5-N6-C7-F8 65°	6.3
4	C1-S2-C3-C4 -66°; C5-N6-C7-F8 -179°	7.8
5	C1-S2-C3-C4 173°; C5-N6-C7-F8 180°	8.9

CS[C@@]12CCN(C(F)(F)F)[C@H]1NCO2:

conformer	shape	relative energy (kJ/mol)
1	C1-S2-C3-C4 87°; C5-N6-C7-F8 177°	0.0
2	C1-S2-C3-C4 -35°; C5-N6-C7-F8 176°	9.4
3	C1-S2-C3-C4 80°; C5-N6-C7-F8 60°	14.2
4	C1-S2-C3-C4 -132°; C5-N6-C7-F8 -60°	21.9